Computed deprotonation enthalpies (gas phase, 298.15 K, ±2 kJ/mol)

CS(=O)CC(=O)NCCC(=O)O

| ion formed | atom | deprotonation enthalpy (kJ/mol) |
| --- | --- | --- |
| CS(=O)CC(=O)NCCC(=O)[O-] | O | 1381 |
| CS(=O)CC(=O)[N-]CCC(=O)O | N | 1400 |
| CS(=O)[CH-]C(=O)NCCC(=O)O | C | 1436 |
| [CH2-]S(=O)CC(=O)NCCC(=O)O | C | 1487 |
| CS(=O)CC(=O)NC[CH-]C(=O)O | C | 1497 |

O=[N+]([O-])C1CCC2CCOCC2N1

| ion formed | atom | deprotonation enthalpy (kJ/mol) |
| --- | --- | --- |
| O=[N+]([O-])[C-]1CCC2CCOCC2N1 | C | 1479 |

CC(=O)NC1CNC(=O)C1

| ion formed | atom | deprotonation enthalpy (kJ/mol) |
| --- | --- | --- |
| CC(=O)[N-]C1CNC(=O)C1 | N | 1461 |
| CC(=O)NC1C[N-]C(=O)C1 | N | 1482 |
| CC(=O)NC1[CH-]C(=O)NC1 | C | 1520 |
| [CH2-]C(=O)NC1CNC(=O)C1 | C | 1541 |

CC(C)(C)C(CO)CCC#N

| ion formed | atom | deprotonation enthalpy (kJ/mol) |
| --- | --- | --- |
| CC(C)(C)C(C[O-])CCC#N | O | 1515 |
| CC(C)(C)C(CO)C[CH-]C#N | C | 1532 |

CS(=O)(=O)C1CCCCC1Br

| ion formed | atom | deprotonation enthalpy (kJ/mol) |
| --- | --- | --- |
| [CH2-]S(=O)(=O)C1CCCCC1Br | C | 1519 |

O=C(O)C=CC(O)C1CC1

| ion formed | atom | deprotonation enthalpy (kJ/mol) |
| --- | --- | --- |
| O=C([O-])C=CC(O)C1CC1 | O | 1396 |
| O=C(O)C=CC([O-])C1CC1 | O | 1510 |

N#CCC(C=O)CCC1CC1

| ion formed | atom | deprotonation enthalpy (kJ/mol) |
| --- | --- | --- |
| N#CC[C-](C=O)CCC1CC1 | C | 1460 |
| N#C[CH-]C(C=O)CCC1CC1 | C | 1506 |

Cc1cccc(O)c1Br

| ion formed | atom | deprotonation enthalpy (kJ/mol) |
| --- | --- | --- |
| Cc1cccc([O-])c1Br | O | 1440 |